**Computed bonds broken and formed (isolated molecules, 298.15 K, bond dissociation enthalpies in kJ/mol, machine-learned potential, ±2 kJ/mol)**

CC(C)CS(N)(=O)=O + S (hydrogen sulfide) → NS(=O)(=O)CS + CCC (propane); broken C-C in CC(C)CS(N)(=O)=O 379, S-H in S (hydrogen sulfide) 380; formed C-S in NS(=O)(=O)CS 319, C-H in CCC (propane) 412; ΔH 759 - 731 = 28 kJ/mol